## Conformers (computed, gas phase, atoms numbered as in the SMILES, hydrogens last, ±0.4 kJ/mol)

### C=CNC(=O)NCCl

conformer: shape, ΔE (kJ/mol)
1: C1-C2-N3-C4 178°; C2-N3-C4-O5 1°; N3-C4-N6-C7 -166°; C4-N6-C7-Cl8 84°, 0.00
2: C1-C2-N3-C4 169°; C2-N3-C4-O5 -1°; N3-C4-N6-C7 -3°; C4-N6-C7-Cl8 73°, 2.18
3: C1-C2-N3-C4 -173°; C2-N3-C4-O5 -168°; N3-C4-N6-C7 171°; C4-N6-C7-Cl8 -82°, 5.79
4: C1-C2-N3-C4 -25°; C2-N3-C4-O5 162°; N3-C4-N6-C7 165°; C4-N6-C7-Cl8 -91°, 11.22
5: C1-C2-N3-C4 -8°; C2-N3-C4-O5 -2°; N3-C4-N6-C7 -6°; C4-N6-C7-Cl8 74°, 11.37

### C=CNC(=O)NN

1: C1-C2-N3-C4 180°; C2-N3-C4-O5 -2°; N3-C4-N6-N7 17°; C4-N6-N7-H13 -138°, 0.00
2: C1-C2-N3-C4 175°; C2-N3-C4-O5 0°; N3-C4-N6-N7 -170°; C4-N6-N7-H13 23°, 4.92
3: C1-C2-N3-C4 0°; C2-N3-C4-O5 2°; N3-C4-N6-N7 -17°; C4-N6-N7-H13 139°, 8.55
4: C1-C2-N3-C4 173°; C2-N3-C4-O5 167°; N3-C4-N6-N7 -172°; C4-N6-N7-H13 21°, 9.33
5: C1-C2-N3-C4 -4°; C2-N3-C4-O5 -1°; N3-C4-N6-N7 -172°; C4-N6-N7-H13 21°, 14.04

### C=CNC(=O)NOc1ccccc1

1: C1-C2-N3-C4 -178°; C2-N3-C4-O5 0°; N3-C4-N6-O7 -25°; C4-N6-O7-C8 120°; N6-O7-C8-C9 175°, 0.00
2: C1-C2-N3-C4 -179°; C2-N3-C4-O5 1°; N3-C4-N6-O7 -25°; C4-N6-O7-C8 118°; N6-O7-C8-C9 173°, 0.04
3: C1-C2-N3-C4 3°; C2-N3-C4-O5 0°; N3-C4-N6-O7 -24°; C4-N6-O7-C8 120°; N6-O7-C8-C9 -4°, 7.92
4: C1-C2-N3-C4 179°; C2-N3-C4-O5 161°; N3-C4-N6-O7 -47°; C4-N6-O7-C8 138°; N6-O7-C8-C9 0°, 19.38